# Conformers, computed (gas phase, atoms numbered as in the SMILES, hydrogens last, machine-learned potential, ±0.4 kJ/mol)

## C=C[C@@]1([C@@](O)(C=O)n2nnc([N+](=O)[O-])n2)CN[C@@H](N)O1

conformer,shape,ΔE (kJ/mol)
1,C1-C2-C3-C4 125°; C2-C3-C4-O5 172°; C3-C4-O5-H24 125°; C3-C4-C6-O7 -122°; C3-C4-N8-N9 43°; hydrogen bond O5-H···O7 1.97 Å,0.0
2,C1-C2-C3-C4 117°; C2-C3-C4-O5 170°; C3-C4-O5-H24 127°; C3-C4-C6-O7 -125°; C3-C4-N8-N9 -133°; hydrogen bond O5-H···O7 1.96 Å,1.0
3,C1-C2-C3-C4 137°; C2-C3-C4-O5 59°; C3-C4-O5-H24 138°; C3-C4-C6-O7 -128°; C3-C4-N8-N9 -108°; hydrogen bond O5-H···O7 2.01 Å,7.4
4,C1-C2-C3-C4 122°; C2-C3-C4-O5 -63°; C3-C4-O5-H24 -41°; C3-C4-C6-O7 14°; C3-C4-N8-N9 -104°; hydrogen bond O5-H···O20 2.22 Å,9.5
5,C1-C2-C3-C4 122°; C2-C3-C4-O5 -62°; C3-C4-O5-H24 -42°; C3-C4-C6-O7 11°; C3-C4-N8-N9 81°; hydrogen bond O5-H···O20 2.25 Å,10.9

## C=C[C@@]1([C@@](O)(C=O)n2nnc([N+](=O)[O-])n2)CN[C@H](N)O1

conformer,shape,ΔE (kJ/mol)
1,C1-C2-C3-C4 123°; C2-C3-C4-O5 179°; C3-C4-O5-H24 16°; C3-C4-C6-O7 79°; C3-C4-N8-N9 -164°; hydrogen bond O5-H···N19 1.83 Å,0.0
2,C1-C2-C3-C4 -103°; C2-C3-C4-O5 -180°; C3-C4-O5-H24 21°; C3-C4-C6-O7 71°; C3-C4-N8-N9 -155°; hydrogen bond O5-H···N19 1.82 Å,3.8
3,C1-C2-C3-C4 132°; C2-C3-C4-O5 56°; C3-C4-O5-H24 139°; C3-C4-C6-O7 -130°; C3-C4-N8-N9 79°; hydrogen bond O5-H···O7 1.98 Å,4.7
4,C1-C2-C3-C4 125°; C2-C3-C4-O5 -54°; C3-C4-O5-H24 -48°; C3-C4-C6-O7 5°; C3-C4-N8-N9 92°,6.6
5,C1-C2-C3-C4 -106°; C2-C3-C4-O5 -66°; C3-C4-O5-H24 -46°; C3-C4-C6-O7 31°; C3-C4-N8-N9 -90°; hydrogen bond O5-H···O20 2.14 Å,6.9